Cube of single atoms of B and N, B13N5, computed

Start (Å):
B (1.54, -0.04, -0.05); B (3.08, 0.14, 0.05); B (3.43, 1.40, 0.07); N (3.40, 3.06, 0.08); B (2.09, 3.35, -0.14); B (0.58, 3.39, 0.07); B (0.03, 2.34, 0.00); N (-0.05, 0.03, 2.40); N (2.22, 0.03, 3.48); B (3.44, 0.50, 3.34); N (3.41, 2.07, 3.38); N (3.03, 3.41, 3.30); B (1.34, 3.38, 3.29); B (0.07, 3.26, 3.37); B (-0.05, 1.55, 3.47); B (3.49, -0.03, 1.67); B (3.40, 3.38, 1.67); B (0.00, 3.39, 1.60)

Relaxed: B13N5
Energy released: 3108 kJ/mol, ±2%


Spider of single atoms of H and N, H16N22

Start (Å):
N 0.65 0.94 -0.02
H -0.26 1.08 -0.13
N -0.92 0.35 0.01
H -1.14 -0.43 0.02
H -0.25 -1.09 -0.05
N 0.66 -0.99 0.01
N 2.03 0.84 0.53
H 2.83 1.29 0.84
H 3.60 1.51 0.08
N 4.28 1.69 -0.79
H 0.83 2.12 0.56
H 1.32 3.04 0.95
N 1.47 3.57 0.15
N 1.77 4.30 -0.82
H -0.79 2.08 0.54
N -1.29 2.76 0.97
H -1.50 3.59 0.04
N -1.86 4.26 -0.85
N -1.97 0.82 0.56
H -2.97 1.32 0.82
N -3.54 1.41 -0.03
N -4.33 1.60 -0.79
N -2.22 -0.85 0.50
H -2.94 -1.26 1.01
H -3.68 -1.55 0.05
N -4.19 -1.83 -0.71
N -0.78 -2.07 0.49
N -1.20 -2.98 0.99
N -1.45 -3.53 0.09
H -1.82 -4.32 -0.75
N 0.81 -2.04 0.45
H 1.29 -2.92 0.91
H 1.48 -3.58 -0.07
H 1.70 -4.25 -0.83
N 2.06 -0.84 0.50
N 2.92 -1.30 0.99
N 3.60 -1.49 0.08
N 4.24 -1.78 -0.70

Relaxed: H5N12, H4N3, H3N, H2N, 2 N2 and 2 other small pieces
Energy released: 6667 kJ/mol, ±2%

Relaxed positions (Å):
N 0.52 0.60 0.14
H -1.71 -0.56 -0.64
N -2.44 0.13 -0.51
H -3.33 -0.33 -0.69
H 1.00 -1.06 -1.31
N 1.73 -1.53 -0.77
N 1.64 0.45 0.63
H 3.53 1.44 1.87
H 4.56 2.44 1.15
N 4.36 2.02 2.06
H 0.06 1.34 0.68
H -0.65 3.60 -0.40
N 1.55 3.77 1.54
N 2.04 4.54 2.15
H -1.65 2.41 -0.89
N -1.48 3.09 -0.16
H -2.25 3.75 -0.21
N -3.38 4.75 -2.68
N -2.43 0.47 0.85
H -2.39 1.48 0.99
N -4.86 2.46 -0.60
N -5.35 1.90 -1.41
N -3.15 -0.31 1.66
H -3.21 0.19 2.55
H -2.52 -2.32 0.52
N -2.88 -3.22 0.18
N -0.28 -2.52 -0.05
N -0.56 -3.77 -0.07
N -1.88 -4.01 -0.05
H -2.09 -4.96 -0.29
N 1.08 -2.39 0.18
H 1.52 -3.31 0.11
H 3.58 -3.54 -1.09
H 3.89 -4.11 -0.72
N 2.41 -0.47 -0.11
N 3.37 -1.02 0.80
N 4.50 -0.95 0.25
N 5.57 -0.98 -0.09

Heated to 2200 K, 1.5 ps at each temperature: H4N6, H4N3, H3N, H2N, 5 N2 (nitrogen) and 3 other small pieces